Heats of reaction, computed (gas phase, 298.15 K, ±2 kJ/mol)

reaction: type | ΔH (kJ/mol) | ΔG (kJ/mol)
Nc1ccnnn1 + chlorine, ClCl = Nc1nnncc1Cl + hydrogen chloride, Cl: chlorination of the aromatic ring | -120.7 | -118.9